## Interaction energies (calculated, isolated molecules, molecules kept rigid in the shapes that they have in contact, zero with the same shapes far apart, ±0.1 kcal/mol)

### C=CCC(=C)C and CBr (bromomethane), C···Br

{"distance_angstrom": 3.58, "energy_kcal_per_mol": -2.0}
{"distance_angstrom": 3.78, "energy_kcal_per_mol": -2.8}
{"distance_angstrom": 3.98, "energy_kcal_per_mol": -3.0}
{"distance_angstrom": 4.18, "energy_kcal_per_mol": -2.8}
{"distance_angstrom": 4.38, "energy_kcal_per_mol": -2.6}
{"distance_angstrom": 4.68, "energy_kcal_per_mol": -2.1}
{"distance_angstrom": 4.98, "energy_kcal_per_mol": -1.7}
{"distance_angstrom": 5.48, "energy_kcal_per_mol": -1.1}
{"distance_angstrom": 5.98, "energy_kcal_per_mol": -0.7}
{"distance_angstrom": 6.98, "energy_kcal_per_mol": -0.3}
{"distance_angstrom": 7.98, "energy_kcal_per_mol": -0.1}
{"distance_angstrom": 9.98, "energy_kcal_per_mol": 0.0}

### O=C(O)CC[SiH3] and CC(=O)O (acetic acid), H···O

{"distance_angstrom": 1.38, "energy_kcal_per_mol": -2.3}
{"distance_angstrom": 1.58, "energy_kcal_per_mol": -8.9}
{"distance_angstrom": 1.78, "energy_kcal_per_mol": -10.2}
{"distance_angstrom": 1.98, "energy_kcal_per_mol": -9.5}
{"distance_angstrom": 2.18, "energy_kcal_per_mol": -8.2}
{"distance_angstrom": 2.48, "energy_kcal_per_mol": -6.1}
{"distance_angstrom": 2.78, "energy_kcal_per_mol": -4.5}
{"distance_angstrom": 3.28, "energy_kcal_per_mol": -2.7}
{"distance_angstrom": 3.78, "energy_kcal_per_mol": -1.7}
{"distance_angstrom": 4.78, "energy_kcal_per_mol": -0.8}
{"distance_angstrom": 5.78, "energy_kcal_per_mol": -0.4}
{"distance_angstrom": 7.78, "energy_kcal_per_mol": -0.2}

### C=COCC=O and C#N (hydrogen cyanide), O···C

{"distance_angstrom": 2.59, "energy_kcal_per_mol": -4.6}
{"distance_angstrom": 2.79, "energy_kcal_per_mol": -6.8}
{"distance_angstrom": 2.99, "energy_kcal_per_mol": -7.3}
{"distance_angstrom": 3.19, "energy_kcal_per_mol": -7.1}
{"distance_angstrom": 3.39, "energy_kcal_per_mol": -6.4}
{"distance_angstrom": 3.69, "energy_kcal_per_mol": -5.3}
{"distance_angstrom": 3.99, "energy_kcal_per_mol": -4.3}
{"distance_angstrom": 4.49, "energy_kcal_per_mol": -3.0}
{"distance_angstrom": 4.99, "energy_kcal_per_mol": -2.1}
{"distance_angstrom": 5.99, "energy_kcal_per_mol": -1.2}
{"distance_angstrom": 6.99, "energy_kcal_per_mol": -0.7}
{"distance_angstrom": 8.99, "energy_kcal_per_mol": -0.3}

### CC[SiH2]CF and N#Cc1ccccc1 (benzonitrile), Si···N

{"distance_angstrom": 3.64, "energy_kcal_per_mol": -3.6}
{"distance_angstrom": 3.84, "energy_kcal_per_mol": -5.3}
{"distance_angstrom": 4.04, "energy_kcal_per_mol": -5.8}
{"distance_angstrom": 4.24, "energy_kcal_per_mol": -5.5}
{"distance_angstrom": 4.44, "energy_kcal_per_mol": -4.9}
{"distance_angstrom": 4.74, "energy_kcal_per_mol": -4.0}
{"distance_angstrom": 5.04, "energy_kcal_per_mol": -3.1}
{"distance_angstrom": 5.54, "energy_kcal_per_mol": -2.0}
{"distance_angstrom": 6.04, "energy_kcal_per_mol": -1.4}
{"distance_angstrom": 7.04, "energy_kcal_per_mol": -0.7}
{"distance_angstrom": 8.04, "energy_kcal_per_mol": -0.4}
{"distance_angstrom": 10.04, "energy_kcal_per_mol": -0.2}

### N=C[C@@H]1CO1 and C=C (ethylene), C···C

{"distance_angstrom": 3.03, "energy_kcal_per_mol": -1.0}
{"distance_angstrom": 3.23, "energy_kcal_per_mol": -2.3}
{"distance_angstrom": 3.43, "energy_kcal_per_mol": -2.6}
{"distance_angstrom": 3.63, "energy_kcal_per_mol": -2.4}
{"distance_angstrom": 3.83, "energy_kcal_per_mol": -2.1}
{"distance_angstrom": 4.13, "energy_kcal_per_mol": -1.6}
{"distance_angstrom": 4.43, "energy_kcal_per_mol": -1.2}
{"distance_angstrom": 4.93, "energy_kcal_per_mol": -0.7}
{"distance_angstrom": 5.43, "energy_kcal_per_mol": -0.4}
{"distance_angstrom": 6.43, "energy_kcal_per_mol": -0.2}
{"distance_angstrom": 7.43, "energy_kcal_per_mol": -0.1}
{"distance_angstrom": 9.43, "energy_kcal_per_mol": 0.0}

### CC[C@@H](F)Cl and Nc1ccccc1 (aniline), Cl···C

{"distance_angstrom": 3.27, "energy_kcal_per_mol": -3.4}
{"distance_angstrom": 3.47, "energy_kcal_per_mol": -5.5}
{"distance_angstrom": 3.67, "energy_kcal_per_mol": -6.1}
{"distance_angstrom": 3.87, "energy_kcal_per_mol": -5.8}
{"distance_angstrom": 4.07, "energy_kcal_per_mol": -5.1}
{"distance_angstrom": 4.37, "energy_kcal_per_mol": -4.1}
{"distance_angstrom": 4.67, "energy_kcal_per_mol": -3.1}
{"distance_angstrom": 5.17, "energy_kcal_per_mol": -2.0}
{"distance_angstrom": 5.67, "energy_kcal_per_mol": -1.3}
{"distance_angstrom": 6.67, "energy_kcal_per_mol": -0.6}
{"distance_angstrom": 7.67, "energy_kcal_per_mol": -0.3}
{"distance_angstrom": 9.67, "energy_kcal_per_mol": -0.1}